# Bridge cut from gallium nitride, Ga18N18, heated, 1.5 ps at each temperature, computed

| temperature (K) | bonds left from before heating | pieces | outcome |
| --- | --- | --- | --- |
| 300 | 93% | 2 | loses a piece |
| 700 | 93% | 2 | loses a piece |
| 1100 | 95% | 2 | loses a piece |
| 1600 | 91% | 2 | loses a piece |
| 2200 | 88% | 2 | loses a piece |

Pieces at the end of 300 K: Ga18N16 and N2

---

# Giraffe cut from zinc oxide, Zn17O17

Root-mean-square spreads of the atoms along three axes (Å): as cut 4.5 × 2.3 × 1.3, relaxed 4.5 × 1.4 × 1.2

Energy released: 22.9 eV, ±2%